Isomers, computed (isolated molecules, 298.15 K)

**C13H22N2O2 (±0.7 kcal/mol)**

isomer	relative enthalpy (kcal/mol)
COC(=O)N1CN[C@H]2CCCC[C@]23CCC[C@H]13	0.0
COC(=O)N1CN[C@H]2C[C@@H]3CCCC[C@H]3[C@H]2C1	4.1
O=C(O[C@H]1CCCN1)[C@@H]1CCC[C@H]2CCN[C@H]21	7.7
CC(C)(C)Oc1c[nH]c(C(N)=O)c1C(C)(C)C	8.3
O=C(O[C@H]1CCCNC1)[C@@H]1C[C@H]2CCN[C@H]2C1	13.0
O=C(N[C@H]1CCNC1)[C@@H]1CCO[C@@H]2CCC[C@H]21	15.7
CN([C@H]1CC[C@@H](C(N)=O)O1)[C@H]1C[C@H]2CCC[C@H]21	27.1
C#C[C@H]1C[C@]2(O)[C@@H](CCC[C@@H]2N(C)C)[C@H]1NO	95.7

**C7H10O2S (±0.2 kcal/mol)**

isomer	relative enthalpy (kcal/mol)
C#C[C@H]1CC[C@@H]1S(C)(=O)=O	0.0
C#C[C@H]1CC[C@H]1S(C)(=O)=O	2.5

**C14H26N2O (±0.3 kcal/mol)**

isomer	relative enthalpy (kcal/mol)
C1CC[C@H]2[C@H](CC1)NC[C@@H]2OC[C@H]1CCCN1	0.0
C1CC[C@H]2[C@H](OC[C@H]3CCCN3)CN[C@H]2CC1	0.8
C1CC[C@H]2[C@H](OC[C@@H]3CCCN3)CN[C@H]2CC1	2.1
C1CC[C@H]2[C@@H](CC1)NC[C@H]2OC[C@H]1CCCN1	2.3

**C14H15NO3 (±0.3 kcal/mol)**

isomer	relative enthalpy (kcal/mol)
C=CC[C@H]1CC[C@H](c2ccc([N+](=O)[O-])cc2)C1=O	0.0
C=CC[C@H]1CC[C@@H](c2ccc([N+](=O)[O-])cc2)C1=O	0.6

**C12H13NOS (±0.7 kcal/mol)**

isomer	relative enthalpy (kcal/mol)
CCCSC(=O)Cc1ccc(C#N)cc1	0.0
N[C@](O)(Cc1cccs1)c1ccccc1	0.1
Nc1ccc([C@H](O)Cc2cccs2)cc1	3.1
COCc1ccc(-c2ccc(N)cc2)s1	13.1
CN(C)c1ccc(Oc2ccccc2)s1	31.1
C#CCCC(=O)SCc1ccc(N)cc1	34.7

**C12H14N2O (±0.7 kcal/mol)**

isomer	relative enthalpy (kcal/mol)
CC(C)c1c[nH]c2cc(C(N)=O)ccc12	0.0
Cc1ccc(-c2cc(CCO)[nH]n2)cc1	28.8
COc1ccc2ccc(N(C)C)cc2n1	29.3
C=CC[C@](N)(C#N)COc1ccccc1	51.6
CN(C)CO/C=C\c1ccc(C#N)cc1	55.1
CC(C)(C)c1c(C#N)cccc1/C=N/O	68.3
C(#C[C@H]1CCCCOC1)c1ccncn1	76.8
C#Cc1ccc([C@H](/C=N/O)CN)cc1C	96.0